## Calculated bond lengths and angles (gas phase, atoms numbered as in the SMILES, hydrogens last)

### CC[C@@H]1CC[C@H]2CC[C@@H](O)CN[C@@H]2[C@@H]1S(N)(=O)=O

bond	length (Å)
C1-C2	1.524
C2-C3	1.530
C3-C4	1.527
C4-C5	1.523
C5-C6	1.527
C6-C7	1.529
C7-C8	1.527
C8-C9	1.522
C9-O10	1.427
C9-C11	1.522
C11-N12	1.461
N12-C13	1.464
C13-C14	1.544
C14-S15	1.801
S15-N16	1.649
S15=O17	1.432
S15=O18	1.430
C14-C3	1.545
C13-C6	1.532

angle	value (degrees)
C1-C2-C3	112.1
C2-C3-C4	113.1
C2-C3-C14	115.2
C4-C3-C14	111.2
C3-C4-C5	111.2
C4-C5-C6	112.6
C5-C6-C7	110.2
C5-C6-C13	109.2
C7-C6-C13	113.5
C6-C7-C8	113.7
C7-C8-C9	114.7
C8-C9-O10	111.8
C8-C9-C11	113.6
O10-C9-C11	104.1

### c1[nH]cc2c1CCCC2

bond	length (Å)
C1:N2	1.370
N2:C3	1.370
C3:C4	1.375
C4:C5	1.425
C5-C6	1.499
C6-C7	1.529
C7-C8	1.528
C8-C9	1.529
C5:C1	1.375
C9-C4	1.499

angle	value (degrees)
N2-C1-C5	107.8
C1-N2-C3	109.8
N2-C3-C4	107.8
C3-C4-C5	107.3
C3-C4-C9	129.8
C5-C4-C9	122.9
C4-C5-C6	122.9
C4-C5-C1	107.3
C6-C5-C1	129.8
C5-C6-C7	110.0
C6-C7-C8	111.0
C7-C8-C9	111.0
C8-C9-C4	110.1

### COC(=O)C[P@@H][SiH3]

bond	length (Å)
C1-O2	1.433
O2-C3	1.342
C3=O4	1.207
C3-C5	1.495
C5-P6	1.869
P6-Si7	2.252

angle	value (degrees)
C1-O2-C3	114.4
O2-C3-O4	123.6
O2-C3-C5	111.8
O4-C3-C5	124.6
C3-C5-P6	113.3
C5-P6-Si7	102.0

### CN(C)c1cocc1Cl

bond	length (Å)
C1-N2	1.450
N2-C3	1.459
N2-C4	1.397
C4:C5	1.363
C5:O6	1.366
O6:C7	1.352
C7:C8	1.354
C8-Cl9	1.710
C8:C4	1.440

angle	value (degrees)
C1-N2-C3	111.2
C1-N2-C4	112.8
C3-N2-C4	113.6
N2-C4-C5	128.7
N2-C4-C8	126.6
C5-C4-C8	104.6
C4-C5-O6	111.0
C5-O6-C7	107.0
O6-C7-C8	110.2
C7-C8-Cl9	125.6
C7-C8-C4	107.2
Cl9-C8-C4	127.2

### CC(C)(C)/C=C/C(=O)OCS(C)(=O)=O

bond	length (Å)
C1-C2	1.523
C2-C3	1.533
C2-C4	1.532
C2-C5	1.500
C5=C6	1.336
C6-C7	1.471
C7=O8	1.205
C7-O9	1.362
O9-C10	1.411
C10-S11	1.795
S11-C12	1.763
S11=O13	1.433
S11=O14	1.431

angle	value (degrees)
C1-C2-C3	109.7
C1-C2-C4	109.7
C1-C2-C5	112.5
C3-C2-C4	109.1
C3-C2-C5	107.8
C4-C2-C5	107.9
C2-C5-C6	126.8
C5-C6-C7	119.9
C6-C7-O8	127.0
C6-C7-O9	110.0
O8-C7-O9	123.0
C7-O9-C10	116.0
O9-C10-S11	112.7
C10-S11-C12	104.9

### CN(C)c1ccsc1

bond	length (Å)
C1-N2	1.447
N2-C3	1.454
N2-C4	1.401
C4:C5	1.432
C5:C6	1.362
C6:S7	1.708
S7:C8	1.715
C8:C4	1.374

angle	value (degrees)
C1-N2-C3	112.1
C1-N2-C4	114.4
C3-N2-C4	114.7
N2-C4-C5	122.9
N2-C4-C8	125.6
C5-C4-C8	111.5
C4-C5-C6	112.6
C5-C6-S7	112.0
C6-S7-C8	91.9
S7-C8-C4	112.0